**Conformers (computed, gas phase, atoms numbered as in the SMILES, hydrogens last, ±0.1 kcal/mol)**

**NN[C@@H](CC[C@H]1OCS[C@@H]2CCCC[C@@H]12)c1ccccn1**

conformer: shape | ΔE (kcal/mol)
1: H22-N1-N2-C3 -87°; N1-N2-C3-C4 161°; N2-C3-C4-C5 -95°; C3-C4-C5-C6 55°; C4-C5-C6-O7 47°; C5 on C6 axial; C11 on C10 equatorial; C14 on C15 equatorial; S9 on C10 equatorial; C6 on C15 equatorial; hydrogen bond N2-H···O7 2.08 Å | 0.00
2: H22-N1-N2-C3 88°; N1-N2-C3-C4 75°; N2-C3-C4-C5 -169°; C3-C4-C5-C6 55°; C4-C5-C6-O7 45°; C5 on C6 axial; C11 on C10 equatorial; C14 on C15 equatorial; S9 on C10 equatorial; C6 on C15 equatorial | 1.09
3: H22-N1-N2-C3 -83°; N1-N2-C3-C4 -67°; N2-C3-C4-C5 81°; C3-C4-C5-C6 172°; C4-C5-C6-O7 49°; C5 on C6 axial; C11 on C10 equatorial; C14 on C15 equatorial; S9 on C10 equatorial; C6 on C15 equatorial | 1.15
4: H22-N1-N2-C3 -85°; N1-N2-C3-C4 -87°; N2-C3-C4-C5 49°; C3-C4-C5-C6 76°; C4-C5-C6-O7 55°; C5 on C6 axial; C11 on C10 equatorial; C14 on C15 equatorial; S9 on C10 equatorial; C6 on C15 equatorial | 1.16
5: H22-N1-N2-C3 82°; N1-N2-C3-C4 174°; N2-C3-C4-C5 70°; C3-C4-C5-C6 -171°; C4-C5-C6-O7 53°; C5 on C6 axial; C11 on C10 equatorial; C14 on C15 equatorial; S9 on C10 equatorial; C6 on C15 equatorial | 1.27

**O=C1O[C@@H]([N+](=O)[O-])C[C@@H]1C1CC1**

1: O3-C4-N5-O6 -150°; C8-C9-C10-C11 88° | 0.00
2: O3-C4-N5-O6 34°; C8-C9-C10-C11 -39° | 0.73
3: O3-C4-N5-O6 40°; C8-C9-C10-C11 -84° | 2.56
4: O3-C4-N5-O6 -145°; C8-C9-C10-C11 93° | 2.95

**OB(O)/C(=C/c1ccc(C(F)(F)F)cc1)C1CC1**

1: H19-O1-B2-O3 177°; O1-B2-O3-H20 -1°; O1-B2-C4-C5 178°; C4-C5-C6-C7 -34°; C8-C9-C10-F11 91° | 0.00
2: H19-O1-B2-O3 -177°; O1-B2-O3-H20 1°; O1-B2-C4-C5 -179°; C4-C5-C6-C7 -148°; C8-C9-C10-F11 -172° | 0.03
3: H19-O1-B2-O3 -178°; O1-B2-O3-H20 -174°; O1-B2-C4-C5 -167°; C4-C5-C6-C7 37°; C8-C9-C10-F11 -156° | 3.15
4: H19-O1-B2-O3 -1°; O1-B2-O3-H20 1°; O1-B2-C4-C5 -174°; C4-C5-C6-C7 -36°; C8-C9-C10-F11 97° | 4.26

**OB(O)/C(=C\c1ccc(C(F)(F)F)cc1)C1CC1**

1: H19-O1-B2-O3 178°; O1-B2-O3-H20 0°; O1-B2-C4-C5 58°; C4-C5-C6-C7 36°; C8-C9-C10-F11 -143° | 0.00
2: H19-O1-B2-O3 -179°; O1-B2-O3-H20 -1°; O1-B2-C4-C5 153°; C4-C5-C6-C7 141°; C8-C9-C10-F11 -91° | 1.43
3: H19-O1-B2-O3 179°; O1-B2-O3-H20 1°; O1-B2-C4-C5 -155°; C4-C5-C6-C7 -141°; C8-C9-C10-F11 -5° | 1.44
4: H19-O1-B2-O3 0°; O1-B2-O3-H20 -4°; O1-B2-C4-C5 140°; C4-C5-C6-C7 140°; C8-C9-C10-F11 -56° | 5.90

**CC(C)c1nccc(Sc2c(F)cccc2Cl)n1**

1: C1-C2-C4-N5 -119°; C7-C8-S9-C10 175°; C8-S9-C10-C11 107° | 0.00
2: C1-C2-C4-N5 -147°; C7-C8-S9-C10 175°; C8-S9-C10-C11 -65° | 0.41
3: C1-C2-C4-N5 58°; C7-C8-S9-C10 173°; C8-S9-C10-C11 110° | 0.77
4: C1-C2-C4-N5 -51°; C7-C8-S9-C10 -176°; C8-S9-C10-C11 67° | 0.95

**O=C(O)c1cnc([N+](=O)[O-])cn1**

1: O1-C2-O3-H13 180°; O1-C2-C4-C5 0°; N6-C7-N8-O9 -1°; hydrogen bond O3-H···N12 2.05 Å | 0.00
2: O1-C2-O3-H13 0°; O1-C2-C4-C5 0°; N6-C7-N8-O9 179° | 1.60
3: O1-C2-O3-H13 0°; O1-C2-C4-C5 179°; N6-C7-N8-O9 0° | 2.67